**Conformers (computed, gas phase, atoms numbered as in the SMILES, hydrogens last, ±0.1 kcal/mol)**

**CC(=O)NCC[C@H](Cl)Br**

{"conformer": "1", "shape": "C1-C2-N4-C5 -177°; C2-N4-C5-C6 -76°; N4-C5-C6-C7 -54°; C5-C6-C7-Cl8 -58°", "delta_e_kcal_per_mol": 0.00}
{"conformer": "2", "shape": "C1-C2-N4-C5 178°; C2-N4-C5-C6 78°; N4-C5-C6-C7 -173°; C5-C6-C7-Cl8 -62°", "delta_e_kcal_per_mol": 0.78}
{"conformer": "3", "shape": "C1-C2-N4-C5 -176°; C2-N4-C5-C6 -92°; N4-C5-C6-C7 76°; C5-C6-C7-Cl8 -166°", "delta_e_kcal_per_mol": 1.04}
{"conformer": "4", "shape": "C1-C2-N4-C5 173°; C2-N4-C5-C6 -74°; N4-C5-C6-C7 -80°; C5-C6-C7-Cl8 61°", "delta_e_kcal_per_mol": 1.09}
{"conformer": "5", "shape": "C1-C2-N4-C5 -172°; C2-N4-C5-C6 71°; N4-C5-C6-C7 73°; C5-C6-C7-Cl8 54°", "delta_e_kcal_per_mol": 1.12}

**CS(=O)(=O)C[C@H](C=O)CCl**

{"conformer": "1", "shape": "C1-S2-C5-C6 81°; S2-C5-C6-C7 -91°; C5-C6-C7-O8 8°; C5-C6-C9-Cl10 62°", "delta_e_kcal_per_mol": 0.00}
{"conformer": "2", "shape": "C1-S2-C5-C6 171°; S2-C5-C6-C7 -159°; C5-C6-C7-O8 4°; C5-C6-C9-Cl10 -173°", "delta_e_kcal_per_mol": 0.49}
{"conformer": "3", "shape": "C1-S2-C5-C6 109°; S2-C5-C6-C7 -67°; C5-C6-C7-O8 -23°; C5-C6-C9-Cl10 -66°", "delta_e_kcal_per_mol": 0.87}
{"conformer": "4", "shape": "C1-S2-C5-C6 178°; S2-C5-C6-C7 -153°; C5-C6-C7-O8 -148°; C5-C6-C9-Cl10 57°", "delta_e_kcal_per_mol": 0.88}
{"conformer": "5", "shape": "C1-S2-C5-C6 92°; S2-C5-C6-C7 63°; C5-C6-C7-O8 -156°; C5-C6-C9-Cl10 -58°", "delta_e_kcal_per_mol": 0.90}

**C=C/C=C/N[C@H](C=C)c1ccc(C)cc1**

{"conformer": "1", "shape": "C1-C2-C3-C4 180°; C3-C4-N5-C6 -15°; C4-N5-C6-C7 -164°; N5-C6-C7-C8 118°; N5-C6-C9-C10 -158°", "delta_e_kcal_per_mol": 0.00}
{"conformer": "2", "shape": "C1-C2-C3-C4 179°; C3-C4-N5-C6 -16°; C4-N5-C6-C7 -166°; N5-C6-C7-C8 -14°; N5-C6-C9-C10 -148°", "delta_e_kcal_per_mol": 0.92}
{"conformer": "3", "shape": "C1-C2-C3-C4 -180°; C3-C4-N5-C6 -149°; C4-N5-C6-C7 -66°; N5-C6-C7-C8 121°; N5-C6-C9-C10 46°", "delta_e_kcal_per_mol": 1.14}
{"conformer": "4", "shape": "C1-C2-C3-C4 179°; C3-C4-N5-C6 -152°; C4-N5-C6-C7 -173°; N5-C6-C7-C8 -126°; N5-C6-C9-C10 30°", "delta_e_kcal_per_mol": 1.31}
{"conformer": "5", "shape": "C1-C2-C3-C4 -179°; C3-C4-N5-C6 13°; C4-N5-C6-C7 -83°; N5-C6-C7-C8 -143°; N5-C6-C9-C10 -121°", "delta_e_kcal_per_mol": 1.58}

**C=C/C=C\N[C@H](C=C)c1ccc(C)cc1**

{"conformer": "1", "shape": "C1-C2-C3-C4 -179°; C3-C4-N5-C6 -152°; C4-N5-C6-C7 -173°; N5-C6-C7-C8 -125°; N5-C6-C9-C10 29°", "delta_e_kcal_per_mol": 0.00}
{"conformer": "2", "shape": "C1-C2-C3-C4 179°; C3-C4-N5-C6 157°; C4-N5-C6-C7 -68°; N5-C6-C7-C8 -5°; N5-C6-C9-C10 101°", "delta_e_kcal_per_mol": 0.23}
{"conformer": "3", "shape": "C1-C2-C3-C4 179°; C3-C4-N5-C6 -156°; C4-N5-C6-C7 -76°; N5-C6-C7-C8 -10°; N5-C6-C9-C10 -110°", "delta_e_kcal_per_mol": 0.26}
{"conformer": "4", "shape": "C1-C2-C3-C4 -177°; C3-C4-N5-C6 -147°; C4-N5-C6-C7 -167°; N5-C6-C7-C8 8°; N5-C6-C9-C10 -105°", "delta_e_kcal_per_mol": 0.55}
{"conformer": "5", "shape": "C1-C2-C3-C4 179°; C3-C4-N5-C6 154°; C4-N5-C6-C7 -66°; N5-C6-C7-C8 115°; N5-C6-C9-C10 -30°", "delta_e_kcal_per_mol": 0.70}

**CC(=O)N[C@]1(C#N)[C@H](C(F)(F)F)C[C@H](OCF)[C@H]2C[C@H]21**

{"conformer": "1", "shape": "C1-C2-N4-C5 171°; C2-N4-C5-C6 -53°; C5-C8-C9-F10 46°; C13-C14-O15-C16 89°; C14-O15-C16-F17 -72°", "delta_e_kcal_per_mol": 0.00}
{"conformer": "2", "shape": "C1-C2-N4-C5 176°; C2-N4-C5-C6 -55°; C5-C8-C9-F10 -75°; C13-C14-O15-C16 159°; C14-O15-C16-F17 -73°", "delta_e_kcal_per_mol": 0.14}
{"conformer": "3", "shape": "C1-C2-N4-C5 180°; C2-N4-C5-C6 -159°; C5-C8-C9-F10 162°; C13-C14-O15-C16 149°; C14-O15-C16-F17 70°", "delta_e_kcal_per_mol": 0.90}
{"conformer": "4", "shape": "C1-C2-N4-C5 171°; C2-N4-C5-C6 57°; C5-C8-C9-F10 -43°; C13-C14-O15-C16 93°; C14-O15-C16-F17 -71°", "delta_e_kcal_per_mol": 1.50}
{"conformer": "5", "shape": "C1-C2-N4-C5 -171°; C2-N4-C5-C6 34°; C5-C8-C9-F10 172°; C13-C14-O15-C16 147°; C14-O15-C16-F17 71°", "delta_e_kcal_per_mol": 2.85}

**CC(=O)N[C@]1(C#N)[C@H](C(F)(F)F)C[C@H](OCF)[C@@H]2C[C@H]21**

{"conformer": "1", "shape": "C1-C2-N4-C5 -174°; C2-N4-C5-C6 -172°; C5-C8-C9-F10 166°; C13-C14-O15-C16 168°; C14-O15-C16-F17 -74°", "delta_e_kcal_per_mol": 0.00}
{"conformer": "2", "shape": "C1-C2-N4-C5 -179°; C2-N4-C5-C6 -172°; C5-C8-C9-F10 47°; C13-C14-O15-C16 158°; C14-O15-C16-F17 74°", "delta_e_kcal_per_mol": 0.38}
{"conformer": "3", "shape": "C1-C2-N4-C5 176°; C2-N4-C5-C6 -65°; C5-C8-C9-F10 165°; C13-C14-O15-C16 168°; C14-O15-C16-F17 -74°", "delta_e_kcal_per_mol": 0.78}
{"conformer": "4", "shape": "C1-C2-N4-C5 -174°; C2-N4-C5-C6 -173°; C5-C8-C9-F10 -74°; C13-C14-O15-C16 67°; C14-O15-C16-F17 69°", "delta_e_kcal_per_mol": 0.88}
{"conformer": "5", "shape": "C1-C2-N4-C5 177°; C2-N4-C5-C6 -64°; C5-C8-C9-F10 47°; C13-C14-O15-C16 86°; C14-O15-C16-F17 -70°", "delta_e_kcal_per_mol": 1.88}